A distorted molecule: calculated positions (Å), relaxed positions (Å), forces (kJ/mol/Å, ±0.9) and work on the way back, half of force times distance (kJ/mol); atoms in the order of the SMILES, hydrogens last

**O=C(CCCO)OC(=O)CC(F)(F)F**

atom  x (Å)   y (Å)   z (Å)   x0 (Å)  y0 (Å)  z0 (Å)  Fx (kJ/mol/Å)  Fy (kJ/mol/Å)  Fz (kJ/mol/Å)  work (kJ/mol)
O1    1.388   0.254   -0.977  1.447   0.351   -0.874  -45.9          68.3           42.0           4.1
C2    0.537   1.030   -0.580  0.531   1.038   -0.513  -64.4          40.1           -45.1          -1.2
C3    0.655   2.111   0.426   0.601   2.102   0.545   -28.6          -453.5         449.8          29.6
C4    1.373   1.681   1.837   1.401   1.640   1.757   32.1           -513.9         -497.5         30.9
C5    0.613   0.425   2.601   0.670   0.571   2.549   -545.9         684.3          -570.3         49.2
O6    0.350   -0.599  1.767   0.321   -0.553  1.747   -630.0         66.8           140.5          9.3
O7    -0.755  1.075   -1.038  -0.705  0.992   -1.084  148.5          -313.0         -67.3          18.2
C8    -1.032  -0.207  -1.967  -1.048  -0.062  -1.933  -206.2         840.3          -199.2         59.2
O9    -1.629  0.152   -2.910  -1.652  0.177   -2.925  -36.3          -51.1          -89.3          0.4
C10   -0.703  -1.407  -1.508  -0.699  -1.431  -1.406  244.6          -616.1         461.5          31.4
C11   -1.578  -2.578  -2.006  -1.588  -2.512  -1.966  99.2           325.4          186.5          14.0
F12   -1.407  -2.718  -3.249  -1.424  -2.685  -3.275  -4.0           -76.3          -341.0         3.2
F13   -1.393  -3.655  -1.379  -1.296  -3.677  -1.370  304.7          -419.0         164.7          20.1
F14   -2.800  -2.377  -1.667  -2.880  -2.265  -1.741  -391.7         224.9          -60.6          30.5
H15   1.052   2.957   0.168   1.083   2.964   0.082   265.8          427.2          -212.8         14.8
H16   -0.293  2.368   0.755   -0.409  2.400   0.824   -210.0         36.8           17.8           13.4
H17   1.492   2.490   2.416   1.592   2.491   2.412   41.7           271.8          211.8          1.8
H18   2.401   1.273   1.434   2.370   1.264   1.425   -147.0         75.5           121.4          1.4
H19   1.265   0.264   3.255   1.271   0.259   3.407   431.4          -185.2         619.1          48.8
H20   -0.419  0.932   2.846   -0.275  0.959   2.925   200.2          -135.1         45.5           14.4
H21   1.102   -0.878  1.459   1.136   -0.929  1.403   620.0          -263.4         -282.4         25.2
H22   -0.905  -1.330  -0.377  -0.776  -1.439  -0.320  73.2           -46.1          -129.8         3.5
H23   0.410   -1.601  -1.675  0.331   -1.657  -1.671  -151.4         11.3           34.6           5.7

Sum of the work: 428.0 kJ/mol. Energy above the relaxed shape: 417.8 kJ/mol